**Computed enthalpies of isomers (gas phase, 298.15 K)**

C10H15N3O5 (±0.012 eV)

isomer: relative enthalpy (eV)
NC#C[C@H]1[C@H]([N+](=O)[O-])CO[C@H]2OCCC[C@]21NO: 0.000
NC#C[C@H]1[C@H]([N+](=O)[O-])CO[C@@H]2OCCC[C@]21NO: 0.040
NC#C[C@H]1[C@H]([N+](=O)[O-])CO[C@H]2OCCC[C@@]21NO: 0.091
NC#C[C@H]1[C@H]([N+](=O)[O-])CO[C@@H]2OCCC[C@@]21NO: 0.201

C2H6ClNO2Si (±0.014 eV)

O=C(O)[C@H](Cl)N[SiH3]: 0.000
O=[N+]([O-])C[C@H]([SiH3])Cl: 3.777

C15H25N3OSSi (±0.04 eV)

C[Si](C)(CC(=O)N[C@H]1CCCCN1)c1snc2c1CCC2: 0.000
C[Si](C)(C)c1ccnnc1CC[C@H]1[C@H]2SCN[C@H]2C[C@H]1O: 1.787

C11H16N4O6S (±0.014 eV)

O=C(Oc1nnsn1)[C@]1(N(O)CCO)C[C@H]2COCO[C@H]2C1: 0.000
O=C(Oc1nnsn1)[C@]1(N(O)CCO)C[C@@H]2COCO[C@@H]2C1: 0.023
O=C(Oc1nnsn1)[C@]1(N(O)CCO)C[C@@H]2COCO[C@H]2C1: 0.132
O=C(Oc1nnsn1)[C@]1(N(O)CCO)C[C@H]2COCO[C@@H]2C1: 0.199

C14H18N4 (±0.03 eV)

CN(c1cnc2cncnc2c1)C1CCCCC1: 0.000
c1cc2nnc(CC[C@H]3CCCNC3)cc2cn1: 0.967
C(#CC1CCCCC1)c1nnnc2c1CNCC2: 3.022

C12H11NO3 (±0.03 eV)

N#CC[C@H]1C(=O)OC[C@H]1Oc1ccccc1: 0.000
N#CC[C@H]1COC(=O)[C@@H]1Oc1ccccc1: 0.168
COc1ccc([C@H]2C(=O)OC[C@@H]2C#N)cc1: 0.176
COc1ccc([C@H]2COC(=O)[C@@H]2C#N)cc1: 0.246
O=[N+]([O-])c1ccc([C@@H]2C=C[C@@H](O)C=C2)cc1: 3.229
CC(=O)[C@H]1C=C(c2ccc([N+](=O)[O-])cc2)C1: 3.548
O=[N+]([O-])[C@@H]1C=C[C@@H](Oc2ccccc2)C=C1: 3.626
O=C/C=C/[C@H]1C[C@H]1c1ccc([N+](=O)[O-])cc1: 3.778
O=C/C=C(\c1ccc([N+](=O)[O-])cc1)C1CC1: 3.816
CC(=O)[C@H]1[C@H]2[C@H](c3ccc([N+](=O)[O-])cc3)[C@@H]12: 4.440
CC(=O)C[C@H]1C=C1c1ccc([N+](=O)[O-])cc1: 4.490
O=[N+]([O-])c1ccc([C@H]2[C@H]3[C@@H]2[C@@H]3[C@H]2CO2)cc1: 5.657